# Computed geometry and vibrations (gas phase, Å, at the energy minimum)

## CSc1cccc(CCC(C)C)c1, C12H18S

Harmonic vibrations (cm^-1): 19, 36, 51, 64, 145, 172, 184, 208, 233, 241, 256, 281, 308, 374, 401, 415, 429, 439, 479, 522, 614, 690, 708, 749, 771, 795, 835, 884, 898, 921, 924, 930, 971, 976, 986, 987, 995, 1014, 1038, 1106, 1115, 1140, 1150, 1192, 1200, 1222, 1240, 1271, 1310, 1340, 1344, 1359, 1363, 1381, 1399, 1406, 1422, 1455, 1477, 1482, 1492, 1495, 1499, 1502, 1511, 1517, 1520, 1619, 1645, 3012, 3023, 3024, 3030, 3042, 3046, 3058, 3091, 3096, 3101, 3109, 3115, 3136, 3148, 3163, 3172, 3191, 3215
Zero-point energy: 711 kJ/mol
Entropy at 298.15 K (vibrations below 60 cm^-1 counted as 60): 499.0 J/(mol K)
Rotational constants (GHz): 1.155, 0.360, 0.315

31
CSc1cccc(CCC(C)C)c1 C12H18S
C -1.607 2.153 4.180
S -0.324 2.249 2.929
C -0.344 0.634 2.233
C -1.213 -0.380 2.624
C -1.137 -1.625 2.002
C -0.211 -1.863 1.000
C 0.668 -0.852 0.598
C 1.652 -1.103 -0.513
C 0.981 -1.198 -1.886
C 0.231 0.056 -2.329
C -0.495 -0.212 -3.641
C 1.162 1.253 -2.479
C 0.592 0.386 1.221
H -2.577 1.943 3.737
H -1.637 3.135 4.647
H -1.366 1.407 4.934
H -1.942 -0.220 3.404
H -1.810 -2.412 2.314
H -0.159 -2.837 0.530
H 2.179 -2.039 -0.318
H 2.406 -0.315 -0.517
H 1.742 -1.435 -2.637
H 0.282 -2.039 -1.875
H -0.516 0.294 -1.565
H -1.059 0.662 -3.965
H -1.190 -1.047 -3.545
H 0.220 -0.459 -4.429
H 1.636 1.528 -1.538
H 0.615 2.125 -2.838
H 1.951 1.033 -3.201
H 1.269 1.177 0.922

## C=C(C)CNC(=O)[C@@H](N)S, C6H12N2OS

Harmonic vibrations (cm^-1): 29, 48, 51, 68, 172, 198, 256, 268, 280, 300, 317, 362, 396, 434, 480, 537, 596, 664, 716, 746, 795, 837, 850, 876, 921, 938, 989, 1004, 1060, 1081, 1098, 1137, 1186, 1239, 1256, 1292, 1325, 1383, 1412, 1419, 1454, 1478, 1490, 1500, 1562, 1666, 1709, 1736, 2689, 3036, 3059, 3078, 3098, 3115, 3133, 3142, 3231, 3504, 3598, 3600
Zero-point energy: 478 kJ/mol
Entropy at 298.15 K (vibrations below 60 cm^-1 counted as 60): 454.9 J/(mol K)
Rotational constants (GHz): 2.194, 0.557, 0.530

22
C=C(C)CNC(=O)[C@@H](N)S C6H12N2OS
C -0.455 -2.967 1.245
C -0.438 -2.009 0.317
C 0.425 -2.068 -0.906
C -1.319 -0.796 0.450
N -0.553 0.434 0.526
C -0.435 1.277 -0.515
O -0.965 1.110 -1.602
C 0.390 2.534 -0.206
N 1.217 2.372 0.972
S 1.368 3.009 -1.675
H 0.160 -3.851 1.152
H -1.093 -2.892 2.116
H 1.092 -1.206 -0.952
H -0.188 -2.035 -1.808
H 1.027 -2.974 -0.919
H -1.963 -0.701 -0.424
H -1.944 -0.882 1.338
H -0.037 0.672 1.358
H -0.334 3.322 -0.001
H 2.075 1.891 0.732
H 1.472 3.272 1.353
H 0.501 2.490 -2.555

## COC(=O)[C@@H]1CCC[C@@H](CN)C1, C9H17NO2

Harmonic vibrations (cm^-1): 32, 59, 90, 126, 159, 173, 196, 214, 260, 269, 325, 339, 368, 426, 446, 470, 514, 585, 621, 788, 791, 834, 842, 863, 878, 902, 933, 952, 978, 1041, 1058, 1063, 1093, 1104, 1131, 1141, 1161, 1184, 1186, 1212, 1220, 1250, 1269, 1294, 1311, 1330, 1346, 1371, 1379, 1387, 1391, 1404, 1406, 1412, 1477, 1482, 1486, 1495, 1496, 1501, 1508, 1509, 1664, 1787, 2976, 3005, 3019, 3027, 3029, 3040, 3043, 3063, 3064, 3074, 3090, 3101, 3104, 3145, 3176, 3502, 3589
Zero-point energy: 682 kJ/mol
Entropy at 298.15 K (vibrations below 60 cm^-1 counted as 60): 462.2 J/(mol K)
Rotational constants (GHz): 1.132, 0.751, 0.525

29
COC(=O)[C@@H]1CCC[C@@H](CN)C1 C9H17NO2
C 1.268 2.106 -2.662
O 0.224 1.520 -1.879
C 0.287 1.806 -0.566
O 1.156 2.491 -0.090
C -0.875 1.198 0.194
C -0.683 1.346 1.701
C 0.415 0.427 2.227
C 0.174 -1.022 1.818
C 0.023 -1.167 0.305
C -0.205 -2.629 -0.076
N -0.239 -2.942 -1.500
C -1.106 -0.268 -0.188
H 1.075 1.798 -3.683
H 2.238 1.747 -2.328
H 1.244 3.189 -2.576
H -1.749 1.777 -0.121
H -1.630 1.091 2.183
H -0.457 2.383 1.946
H 0.471 0.507 3.313
H 1.377 0.761 1.834
H 0.992 -1.655 2.170
H -0.740 -1.391 2.295
H 0.960 -0.840 -0.168
H -1.148 -2.965 0.363
H 0.581 -3.236 0.378
H -0.997 -2.452 -1.956
H 0.615 -2.633 -1.946
H -1.229 -0.350 -1.266
H -2.040 -0.597 0.278

## C=C(CO/C=C/C(C)=O)C(=O)OC, C9H12O4

Harmonic vibrations (cm^-1): 26, 39, 45, 73, 119, 133, 145, 158, 164, 173, 250, 285, 333, 358, 381, 391, 397, 512, 569, 584, 621, 654, 707, 823, 838, 868, 925, 942, 964, 976, 1002, 1005, 1036, 1046, 1061, 1169, 1186, 1193, 1226, 1265, 1299, 1342, 1347, 1363, 1399, 1425, 1440, 1474, 1484, 1485, 1497, 1499, 1508, 1654, 1693, 1752, 1768, 3040, 3064, 3067, 3109, 3119, 3150, 3166, 3171, 3183, 3206, 3210, 3269
Zero-point energy: 525 kJ/mol
Entropy at 298.15 K (vibrations below 60 cm^-1 counted as 60): 503.5 J/(mol K)
Rotational constants (GHz): 1.437, 0.352, 0.318

25
C=C(CO/C=C/C(C)=O)C(=O)OC C9H12O4
C 1.953 0.247 -0.400
C 0.852 0.413 -1.133
C 0.035 -0.715 -1.701
O 0.500 -1.993 -1.293
C 0.117 -2.432 -0.085
C -0.601 -1.786 0.847
C -0.919 -2.484 2.109
C -1.712 -1.687 3.113
O -0.567 -3.627 2.337
C 0.322 1.756 -1.480
O -0.693 1.911 -2.119
O 1.070 2.765 -1.021
C 0.570 4.067 -1.351
H 2.313 -0.742 -0.162
H 2.500 1.101 -0.031
H -1.018 -0.593 -1.440
H 0.104 -0.710 -2.786
H 0.462 -3.440 0.102
H -0.942 -0.770 0.719
H -1.160 -0.788 3.387
H -1.902 -2.289 3.995
H -2.655 -1.365 2.670
H 0.537 4.195 -2.430
H -0.429 4.202 -0.945
H 1.266 4.766 -0.903

## C=C[C@@H](C=O)c1cccs1, C8H8OS

Harmonic vibrations (cm^-1): 33, 63, 90, 108, 200, 219, 297, 327, 453, 521, 539, 598, 630, 711, 719, 762, 765, 850, 864, 881, 921, 950, 985, 1013, 1058, 1071, 1089, 1099, 1144, 1266, 1286, 1321, 1343, 1393, 1416, 1452, 1474, 1573, 1693, 1780, 2939, 2992, 3150, 3176, 3206, 3226, 3244, 3256
Zero-point energy: 360 kJ/mol
Entropy at 298.15 K (vibrations below 60 cm^-1 counted as 60): 413.6 J/(mol K)
Rotational constants (GHz): 1.984, 0.810, 0.738

18
C=C[C@@H](C=O)c1cccs1 C8H8OS
C -0.773 -2.273 0.105
C -0.748 -1.603 -1.043
C -0.048 -0.289 -1.264
C -0.949 0.726 -1.951
O -2.101 0.530 -2.242
C 0.516 0.347 -0.027
C -0.168 1.012 0.955
C 0.677 1.468 2.003
C 1.987 1.141 1.796
S 2.194 0.283 0.331
H -1.286 -3.221 0.177
H -0.289 -1.895 0.995
H -1.256 -2.001 -1.913
H 0.777 -0.448 -1.971
H -0.460 1.692 -2.167
H -1.238 1.157 0.929
H 0.330 2.012 2.867
H 2.835 1.361 2.421

## CC[C@@H](CO)COC(F)(F)F, C6H11F3O2

Harmonic vibrations (cm^-1): 18, 45, 69, 101, 126, 164, 230, 237, 245, 263, 303, 343, 440, 465, 490, 589, 626, 628, 686, 785, 836, 895, 939, 960, 1012, 1044, 1060, 1092, 1137, 1164, 1185, 1189, 1234, 1259, 1270, 1297, 1306, 1315, 1327, 1396, 1406, 1421, 1444, 1457, 1497, 1507, 1514, 1525, 1538, 3027, 3038, 3039, 3041, 3067, 3075, 3085, 3114, 3124, 3129, 3864
Zero-point energy: 465 kJ/mol
Entropy at 298.15 K (vibrations below 60 cm^-1 counted as 60): 457.7 J/(mol K)
Rotational constants (GHz): 2.168, 0.508, 0.467

22
CC[C@@H](CO)COC(F)(F)F C6H11F3O2
C -2.540 1.256 0.575
C -1.224 1.201 -0.186
C -0.215 0.218 0.407
C -0.754 -1.200 0.485
O -1.164 -1.585 -0.822
C 1.060 0.267 -0.407
O 2.049 -0.526 0.283
C 3.227 -0.626 -0.334
F 4.027 -1.374 0.408
F 3.819 0.563 -0.515
F 3.134 -1.189 -1.545
H -2.373 1.458 1.634
H -3.089 0.320 0.491
H -3.178 2.047 0.183
H -0.770 2.194 -0.193
H -1.415 0.931 -1.226
H 0.025 0.529 1.428
H 0.025 -1.866 0.859
H -1.598 -1.236 1.179
H -1.367 -2.520 -0.815
H 0.897 -0.150 -1.400
H 1.426 1.289 -0.491